**Calculated reaction energies (gas phase, 298.15 K, ±0.6 kcal/mol)**

reaction: type | ΔH (kcal/mol) | Gibbs energy of reaction (kcal/mol)
C#CCCOC(C)=S + [H][H] (hydrogen) ⇌ C=CCCOC(C)=S: hydrogenation of the C#C bond to C=C | -40.5 | -31.5
C#CCCOC(C)=S + ClCl (chlorine) ⇌ C#CCCOC(=S)CCl + Cl (hydrogen chloride): chlorination of a saturated carbon | -24.0 | -23.1
C#CCCOC(C)=S + C (methane) ⇌ C#C (acetylene) + CCCOC(C)=S: exchange of groups with methane | 6.0 | 6.2
C#CCCOC(C)=S + ClCl (chlorine) ⇌ C#CCC(Cl)OC(C)=S + Cl (hydrogen chloride): chlorination of a saturated carbon | -29.4 | -28.3
C#CCOC(=S)CCC + C (methane) ⇌ C#CCOC(=S)CC + CC (ethane): exchange of groups with methane | 2.9 | 2.1
C#CCOC(=S)CCC + ClCl (chlorine) ⇌ C#CCOC(=S)C(Cl)CC + Cl (hydrogen chloride): chlorination of a saturated carbon | -27.6 | -26.4
C#CCOC(=S)CCC + [H][H] (hydrogen) ⇌ C=CCOC(=S)CCC: hydrogenation of the C#C bond to C=C | -43.1 | -34.3
C#CCOC(=S)CCC + C (methane) ⇌ C#CCOC(C)=S + CCC (propane): exchange of groups with methane | 2.7 | 0.8
C#CCOC(=S)CCF + C (methane) ⇌ C#CCOC(C)=S + CCF: exchange of groups with methane | 0.5 | -2.3
C#CCOC(=S)CCF + ClCl (chlorine) ⇌ C#CC(Cl)OC(=S)CCF + Cl (hydrogen chloride): chlorination of a saturated carbon | -26.0 | -25.4
C#CCOC(=S)CCF + ClCl (chlorine) ⇌ C#CCOC(=S)C(Cl)CF + Cl (hydrogen chloride): chlorination of a saturated carbon | -26.2 | -25.6
C#CCOC(=S)CCF + C (methane) ⇌ C#CCOC(=S)CC + CF (fluoromethane): exchange of groups with methane | 4.4 | 2.7